Isomers, computed (gas phase, 298.15 K)

C4H7Br (±0.6 kJ/mol):

| isomer | relative enthalpy (kJ/mol) |
| --- | --- |
| C/C=C(\C)Br | 6 |
| C/C=C(/C)Br | 0 |

C5H8N2O2S (±0.8 kJ/mol):

| isomer | relative enthalpy (kJ/mol) |
| --- | --- |
| CS(=O)(=O)C/N=C\CC#N | 9 |
| CS(=O)(=O)C/N=C/CC#N | 0 |

C10H12ClNS (±2 kJ/mol):

| isomer | relative enthalpy (kJ/mol) |
| --- | --- |
| C=C[C@@H](N/C=C\CCl)c1cccs1 | 74 |
| CN(/C=C/c1ccc(Cl)cc1)CS | 0 |